Bonds broken and formed, computed (isolated molecules, 298.15 K, bond dissociation enthalpies in kJ/mol, ±2 kJ/mol):

CC(C)(C)c1cc2cccc(C(N)=O)c2[nH]1 + Cl → CC(C)(CCl)c1cc2cccc(C(N)=O)c2[nH]1 + [H][H]
Broken: C-H in CC(C)(C)c1cc2cccc(C(N)=O)c2[nH]1 429, Cl-H in Cl 431
Formed: C-Cl in CC(C)(CCl)c1cc2cccc(C(N)=O)c2[nH]1 357, H-H in [H][H] 435
ΔH = 860 - 792 = 68 kJ/mol

C=CCCC(CN)C(F)(F)F + Br → NCC(Br)C(F)(F)F + C=CCC
Broken: C-C in C=CCCC(CN)C(F)(F)F 378, Br-H in Br 365
Formed: C-Br in NCC(Br)C(F)(F)F 289, C-H in C=CCC 425
ΔH = 743 - 714 = 29 kJ/mol